## Computed reaction enthalpies from bond strengths (gas phase, 298.15 K, bond dissociation enthalpies in kJ/mol, ±2 kJ/mol)

CS(=O)CC(=O)C=[N+]=[N-] + Br (hydrogen bromide) → CS(=O)CBr + [N-]=[N+]=CC=O; broken C-C in CS(=O)CC(=O)C=[N+]=[N-] 351.3, Br-H in Br (hydrogen bromide) 364.7; formed C-Br in CS(=O)CBr 285.2, C-H in [N-]=[N+]=CC=O 370.7; ΔH 716.0 - 655.9 = 60.1 kJ/mol

CC(F)C(F)(F)F + [H][H] (hydrogen) → F (hydrogen fluoride) + CCC(F)(F)F; broken F-C in CC(F)C(F)(F)F 467.0, H-H in [H][H] (hydrogen) 435.4; formed F-H in F (hydrogen fluoride) 570.3, C-H in CCC(F)(F)F 426.1; ΔH 902.4 - 996.4 = -94.0 kJ/mol

OCCC=CC(O)C1CCC1 + ClCl (chlorine) → OCCC=CCl + OC(Cl)C1CCC1; broken C-C in OCCC=CC(O)C1CCC1 404.2, Cl-Cl in ClCl (chlorine) 242.0; formed C-Cl in OCCC=CCl 397.8, C-Cl in OC(Cl)C1CCC1 351.8; ΔH 646.2 - 749.6 = -103.4 kJ/mol